Isomers, calculated (isolated molecules, 298.15 K)

C8H11Br (±1.7 kJ/mol)

isomer	ΔH relative to the lowest isomer listed (kJ/mol)
CC[C@@H]1C=C[C@H](Br)C=C1	0
C=C[C@H]1CCC=C[C@H]1Br	15

C9H12N4OS (±1 kJ/mol)

isomer	ΔH relative to the lowest isomer listed (kJ/mol)
CS[C@H]1CN(C)C[C@@H](C#N)c2nnoc21	0
CS[C@H]1CN(C)C[C@H](C#N)c2nnoc21	2

C6H10O3S (±0.8 kJ/mol)

isomer	ΔH relative to the lowest isomer listed (kJ/mol)
CC(=O)O[C@H]1C[C@@H]1[S@@](C)=O	0
CC(=O)O[C@H]1C[C@@H]1[S@](C)=O	5
CC(=O)O[C@H]1C[C@H]1[S@@](C)=O	10
CC(=O)O[C@H]1C[C@H]1[S@](C)=O	13

C14H18F3N3O (±1.3 kJ/mol)

isomer	ΔH relative to the lowest isomer listed (kJ/mol)
C=C[C@H]1N[C@@H]2CC[C@@H](C#N)C[C@@]2(OC(F)(F)F)CN1C=C	0
C=C[C@H]1N[C@@H]2CC[C@H](C#N)C[C@@]2(OC(F)(F)F)CN1C=C	7
C=C[C@H]1N[C@@H]2CC[C@H](C#N)C[C@]2(OC(F)(F)F)CN1C=C	8
C=C[C@H]1N[C@H]2CC[C@@H](C#N)C[C@@]2(OC(F)(F)F)CN1C=C	24

C5H8O3 (±1.5 kJ/mol)

isomer	ΔH relative to the lowest isomer listed (kJ/mol)
C=C(O)COC(C)=O	0
O=C[C@H]1C[C@@H](O)CO1	64
CC1(C=O)OCCO1	73
C=COCC(=O)OC	79

C8H10N2O2S (±2 kJ/mol)

isomer	ΔH relative to the lowest isomer listed (kJ/mol)
CC(=O)Nc1ccc(NC(C)=O)s1	0
N[C@H](C=O)C(=O)NCc1cccs1	61
CONC(=S)NOc1ccccc1	410